Reaction enthalpies from bond strengths (computed, isolated molecules, 298.15 K, bond dissociation enthalpies in kJ/mol, ±2 kJ/mol):

NC(CF)CCF + BrBr → NBr + FCCC(Br)CF
Broken: N-C in NC(CF)CCF 366.4, Br-Br in BrBr 192.5
Formed: N-Br in NBr 217.8, C-Br in FCCC(Br)CF 298.7
ΔH = 558.9 - 516.5 = 42.4 kJ/mol

COC(=O)CCBr + BrBr → COC(=O)CC(Br)Br + Br
Broken: C-H in COC(=O)CCBr 415.5, Br-Br in BrBr 192.5
Formed: C-Br in COC(=O)CC(Br)Br 274.4, H-Br in Br 364.7
ΔH = 608.0 - 639.1 = -31.1 kJ/mol